Calculated conformers of C[Si](C)(C)CBc1ccc(F)cc1 (gas phase, atoms numbered as in the SMILES, hydrogens last, ±0.4 kJ/mol)

conformer: shape, energy above the lowest (kJ/mol)
1: C1-Si2-C5-B6 -68°; Si2-C5-B6-C7 91°; C5-B6-C7-C8 5°, 0.0
2: C1-Si2-C5-B6 -65°; Si2-C5-B6-C7 92°; C5-B6-C7-C8 -172°, 0.1
3: C1-Si2-C5-B6 64°; Si2-C5-B6-C7 94°; C5-B6-C7-C8 6°, 0.3
4: C1-Si2-C5-B6 -44°; Si2-C5-B6-C7 -90°; C5-B6-C7-C8 -4°, 0.3